**Calculated bond lengths and angles (isolated molecules, atoms numbered as in the SMILES, hydrogens last)**

CS(=O)(=O)N1CCC(N)CC1

| bond | length (Å) |
| --- | --- |
| C1-S2 | 1.769 |
| S2=O3 | 1.427 |
| S2=O4 | 1.427 |
| S2-N5 | 1.634 |
| N5-C6 | 1.467 |
| C6-C7 | 1.520 |
| C7-C8 | 1.525 |
| C8-N9 | 1.465 |
| C8-C10 | 1.525 |
| C10-C11 | 1.520 |
| C11-N5 | 1.467 |

| angle | value (degrees) |
| --- | --- |
| C1-S2-O3 | 107.2 |
| C1-S2-O4 | 107.3 |
| C1-S2-N5 | 106.0 |
| O3-S2-O4 | 121.1 |
| O3-S2-N5 | 107.2 |
| O4-S2-N5 | 107.2 |
| S2-N5-C6 | 117.0 |
| S2-N5-C11 | 117.0 |
| C6-N5-C11 | 113.5 |
| N5-C6-C7 | 108.8 |
| C6-C7-C8 | 112.0 |
| C7-C8-N9 | 109.2 |
| C7-C8-C10 | 109.8 |
| N9-C8-C10 | 109.2 |

CS[C@@H]1CC[C@@H]1c1ccc(N)cc1

| bond | length (Å) |
| --- | --- |
| C1-S2 | 1.802 |
| S2-C3 | 1.797 |
| C3-C4 | 1.547 |
| C4-C5 | 1.543 |
| C5-C6 | 1.543 |
| C6-C7 | 1.495 |
| C7:C8 | 1.396 |
| C8:C9 | 1.388 |
| C9:C10 | 1.395 |
| C10-N11 | 1.398 |
| C10:C12 | 1.396 |
| C12:C13 | 1.389 |
| C6-C3 | 1.569 |
| C13:C7 | 1.395 |

| angle | value (degrees) |
| --- | --- |
| C1-S2-C3 | 100.5 |
| S2-C3-C4 | 109.2 |
| S2-C3-C6 | 116.6 |
| C4-C3-C6 | 87.6 |
| C3-C4-C5 | 88.9 |
| C4-C5-C6 | 88.6 |
| C5-C6-C7 | 121.9 |
| C5-C6-C3 | 88.1 |
| C7-C6-C3 | 121.3 |
| C6-C7-C8 | 120.0 |
| C6-C7-C13 | 122.5 |
| C8-C7-C13 | 117.5 |
| C7-C8-C9 | 121.7 |
| C8-C9-C10 | 120.3 |

CS[C@@H]1CC[C@H]1c1ccc(N)cc1

| bond | length (Å) |
| --- | --- |
| C1-S2 | 1.804 |
| S2-C3 | 1.790 |
| C3-C4 | 1.540 |
| C4-C5 | 1.544 |
| C5-C6 | 1.550 |
| C6-C7 | 1.495 |
| C7:C8 | 1.396 |
| C8:C9 | 1.387 |
| C9:C10 | 1.397 |
| C10-N11 | 1.398 |
| C10:C12 | 1.394 |
| C12:C13 | 1.389 |
| C6-C3 | 1.553 |
| C13:C7 | 1.394 |

| angle | value (degrees) |
| --- | --- |
| C1-S2-C3 | 98.8 |
| S2-C3-C4 | 116.8 |
| S2-C3-C6 | 120.1 |
| C4-C3-C6 | 88.6 |
| C3-C4-C5 | 87.7 |
| C4-C5-C6 | 88.6 |
| C5-C6-C7 | 120.9 |
| C5-C6-C3 | 87.0 |
| C7-C6-C3 | 119.7 |
| C6-C7-C8 | 121.6 |
| C6-C7-C13 | 121.0 |
| C8-C7-C13 | 117.5 |
| C7-C8-C9 | 121.5 |
| C8-C9-C10 | 120.5 |

CO[C@@](O)(CCCO)c1ccc(N)cc1

| bond | length (Å) |
| --- | --- |
| C1-O2 | 1.423 |
| O2-C3 | 1.427 |
| C3-O4 | 1.399 |
| C3-C5 | 1.536 |
| C5-C6 | 1.529 |
| C6-C7 | 1.516 |
| C7-O8 | 1.429 |
| C3-C9 | 1.517 |
| C9:C10 | 1.390 |
| C10:C11 | 1.390 |
| C11:C12 | 1.394 |
| C12-N13 | 1.397 |
| C12:C14 | 1.398 |
| C14:C15 | 1.386 |
| C15:C9 | 1.395 |

| angle | value (degrees) |
| --- | --- |
| C1-O2-C3 | 114.2 |
| O2-C3-O4 | 110.6 |
| O2-C3-C5 | 105.4 |
| O2-C3-C9 | 111.2 |
| O4-C3-C5 | 112.4 |
| O4-C3-C9 | 107.4 |
| C5-C3-C9 | 110.0 |
| C3-C5-C6 | 117.5 |
| C5-C6-C7 | 117.0 |
| C6-C7-O8 | 112.9 |
| C3-C9-C10 | 121.8 |
| C3-C9-C15 | 119.8 |
| C10-C9-C15 | 118.4 |
| C9-C10-C11 | 120.8 |